**Computed bond dissociation enthalpies (gas phase, 298.15 K, some bonds left out, from a machine-learned potential, ±2 kJ/mol)**

CSc1nc(Cl)c[nH]1:

bond,radicals formed,bond dissociation enthalpy (kJ/mol)
C-S,[CH3] + [S]c1nc(Cl)c[nH]1,268
N-H,CSC1=NC(Cl)=C[N]1 + [H],350
C-S,C[S] + Clc1c[nH][c]n1,387
C-H,[CH2]Sc1nc(Cl)c[nH]1 + [H],401
C-Cl,CSc1n[c]c[nH]1 + [Cl],419
C-H,CSc1nc(Cl)[c][nH]1 + [H],511

CSc1nc(N)c[nH]1:

bond,radicals formed,bond dissociation enthalpy (kJ/mol)
C-S,[CH3] + Nc1c[nH]c([S])n1,247
N-H,CSC1=NC(N)=C[N]1 + [H],319
N-H,CSc1nc([NH])c[nH]1 + [H],354
C-S,C[S] + Nc1c[nH][c]n1,384
C-H,[CH2]Sc1nc(N)c[nH]1 + [H],399
C-N,CSc1n[c]c[nH]1 + [NH2],453
C-H,CSc1nc(N)[c][nH]1 + [H],455

CSc1nc(O)c[nH]1:

bond,radicals formed,bond dissociation enthalpy (kJ/mol)
C-S,[CH3] + Oc1c[nH]c([S])n1,251
O-H,CSc1nc([O])c[nH]1 + [H],331
N-H,CSC1=NC(O)=C[N]1 + [H],331
C-S,C[S] + Oc1c[nH][c]n1,385
C-H,[CH2]Sc1nc(O)c[nH]1 + [H],399
C-H,CSc1nc(O)[c][nH]1 + [H],476
C-O,CSc1n[c]c[nH]1 + [OH],489

CSc1nc(OC(C)=O)c[nH]1:

bond,radicals formed,bond dissociation enthalpy (kJ/mol)
C-S,[CH3] + CC(=O)Oc1c[nH]c([S])n1,264
C-O,CSc1nc([O])c[nH]1 + C[C]=O,284
N-H,CSC1=NC(OC(C)=O)=C[N]1 + [H],351
C-S,C[S] + CC(=O)Oc1c[nH][c]n1,386
C-C,CSc1nc(O[C]=O)c[nH]1 + [CH3],396
C-H,[CH2]Sc1nc(OC(C)=O)c[nH]1 + [H],400
C-H,[CH2]C(=O)Oc1c[nH]c(SC)n1 + [H],410
C-O,CSc1n[c]c[nH]1 + CC([O])=O,442
C-H,CSc1nc(OC(C)=O)[c][nH]1 + [H],510

CSc1nc([N+](=O)[O-])c[nH]1:

bond,radicals formed,bond dissociation enthalpy (kJ/mol)
C-S,[CH3] + O=[N+]([O-])c1c[nH]c([S])n1,283
C-N,CSc1n[c]c[nH]1 + O=[N+][O-],320
N-H,CSC1=NC([N+](=O)[O-])=C[N]1 + [H],373
C-S,C[S] + O=[N+]([O-])c1c[nH][c]n1,391
C-H,[CH2]Sc1nc([N+](=O)[O-])c[nH]1 + [H],403
C-H,CSc1nc([N+](=O)[O-])[c][nH]1 + [H],514

Cc1c[nH]c(Br)n1:

bond,radicals formed,bond dissociation enthalpy (kJ/mol)
C-Br,Cc1c[nH][c]n1 + [Br],351
C-H,[CH2]c1c[nH]c(Br)n1 + [H],381
C-C,[CH3] + Brc1n[c]c[nH]1,462
C-H,Cc1[c][nH]c(Br)n1 + [H],504

Cc1c[nH]c(C(C)C)n1:

bond,radicals formed,bond dissociation enthalpy (kJ/mol)
C-C,C[CH]c1nc(C)c[nH]1 + [CH3],318
C-H,C[C](C)c1nc(C)c[nH]1 + [H],356
C-H,[CH2]c1c[nH]c(C(C)C)n1 + [H],379
C-H,[CH2]C(C)c1nc(C)c[nH]1 + [H],425
C-C,Cc1c[nH][c]n1 + C[CH]C,449
C-C,[CH3] + CC(C)c1n[c]c[nH]1,457
C-H,Cc1[c][nH]c(C(C)C)n1 + [H],503

Cc1c[nH]c(C(N)=O)n1:

bond,radicals formed,bond dissociation enthalpy (kJ/mol)
C-H,[CH2]c1c[nH]c(C(N)=O)n1 + [H],382
C-N,Cc1c[nH]c([C]=O)n1 + [NH2],441
C-C,[CH3] + NC(=O)c1n[c]c[nH]1,460
C-C,Cc1c[nH][c]n1 + N[C]=O,467
N-H,Cc1c[nH]c(C([NH])=O)n1 + [H],485
C-H,Cc1[c][nH]c(C(N)=O)n1 + [H],505